**Geometry and vibrations (calculated, isolated molecules, Å, at the energy minimum)**

C[C@@H]1CC[C@@H](C(F)F)N[C@@H](Sc2nc(C(F)(F)F)no2)C[C@H]1NO, C12H17F5N4O2S:

Harmonic vibrations (cm^-1): 16, 21, 29, 44, 48, 56, 75, 93, 96, 120, 130, 145, 165, 191, 210, 224, 242, 247, 277, 291, 293, 312, 328, 346, 375, 382, 385, 408, 415, 438, 477, 493, 509, 520, 552, 558, 560, 605, 611, 698, 723, 760, 765, 767, 775, 820, 850, 884, 912, 927, 949, 955, 958, 988, 994, 1012, 1016, 1035, 1042, 1070, 1082, 1111, 1143, 1160, 1169, 1172, 1189, 1196, 1209, 1214, 1226, 1233, 1241, 1246, 1263, 1271, 1315, 1324, 1339, 1354, 1361, 1378, 1382, 1399, 1402, 1404, 1411, 1420, 1424, 1428, 1442, 1468, 1485, 1489, 1502, 1510, 1518, 1525, 1542, 1593, 2994, 3013, 3014, 3032, 3036, 3042, 3049, 3065, 3086, 3103, 3104, 3106, 3109, 3121, 3497, 3512, 3836
Zero-point energy: 822 kJ/mol
Entropy at 298.15 K (vibrations below 60 cm^-1 counted as 60): 676.7 J/(mol K)
Rotational constants (GHz): 0.316, 0.122, 0.103

41
C[C@@H]1CC[C@@H](C(F)F)N[C@@H](Sc2nc(C(F)(F)F)no2)C[C@H]1NO
F 0.8005 -3.7188 3.7469
C -2.0779 1.5432 -0.1467
N 2.0161 -1.9121 1.8207
H -3.8433 1.9874 -1.3241
H 0.2468 -0.0574 1.7726
C -3.3163 1.1163 -0.9347
H 1.1407 -0.8699 -0.3092
C -0.7212 2.0309 -2.3189
H -1.4751 -1.5235 2.7231
H -3.0862 -0.1579 1.3344
C 2.6388 -2.7137 2.7359
O 3.9822 -1.1163 2.4579
F 1.8260 -4.8355 2.2199
H 0.2199 1.6090 1.2141
H -1.5596 1.7834 -2.9750
N 3.7995 -2.3148 3.1610
F 2.7389 -4.5697 4.1528
F 1.6454 1.5037 -3.9847
C 2.8895 -0.9557 1.6954
H 2.1807 0.8541 -1.7209
C 1.2029 0.1995 -0.0787
C -1.2217 2.5166 -0.9648
H -0.3608 -0.0676 -1.9706
C 0.2113 0.8272 -2.2318
H -3.0453 0.4827 -1.7802
H -0.3607 2.8386 -0.3808
H -0.1732 2.8478 -2.7917
H -4.0255 0.5564 -0.3256
C -1.3406 0.3177 0.4261
C 0.7886 0.5224 -3.5959
H 0.0242 0.4137 -4.3641
C 0.0949 0.5730 0.8979
H -1.8262 3.4099 -1.1351
S 2.8327 0.4675 0.7225
N -2.1084 -0.1210 1.6000
H -2.4090 2.1101 0.7305
O -1.7910 -1.5067 1.8172
C 1.9999 -3.9810 3.2247
H -1.3469 -0.5007 -0.3031
F 1.5150 -0.6274 -3.5508
N 1.2942 1.0387 -1.2664

C[C@@H]1CC[C@@H](C(F)F)N[C@H](Sc2nc(C(F)(F)F)no2)C[C@H]1NO, C12H17F5N4O2S:

Harmonic vibrations (cm^-1): 9, 20, 27, 43, 50, 60, 76, 91, 100, 127, 138, 160, 179, 188, 208, 238, 241, 252, 262, 297, 306, 327, 335, 348, 358, 363, 382, 410, 416, 433, 459, 485, 499, 537, 548, 558, 561, 574, 608, 629, 673, 698, 746, 766, 775, 778, 837, 857, 898, 925, 927, 953, 991, 997, 1015, 1020, 1028, 1047, 1058, 1091, 1102, 1109, 1128, 1143, 1149, 1164, 1171, 1194, 1198, 1208, 1227, 1231, 1239, 1250, 1264, 1287, 1310, 1324, 1334, 1349, 1357, 1366, 1372, 1382, 1394, 1401, 1402, 1416, 1417, 1441, 1443, 1480, 1482, 1493, 1502, 1513, 1513, 1515, 1526, 1596, 3009, 3016, 3023, 3028, 3038, 3045, 3054, 3072, 3091, 3109, 3115, 3132, 3140, 3145, 3463, 3588, 3828
Zero-point energy: 821 kJ/mol
Entropy at 298.15 K (vibrations below 60 cm^-1 counted as 60): 674.8 J/(mol K)
Rotational constants (GHz): 0.298, 0.131, 0.123

41
C[C@@H]1CC[C@@H](C(F)F)N[C@H](Sc2nc(C(F)(F)F)no2)C[C@H]1NO
C 0.3238 0.9679 2.0992
H -0.7804 2.5400 1.1534
H -2.4655 -1.1465 0.2836
H 1.2508 -2.3702 -0.0427
F -0.6910 3.2473 -3.6991
N -1.6055 -0.6535 0.4659
O -1.1318 -0.9903 -4.2613
C -0.3985 0.9766 -4.0998
F -0.1536 2.6594 -5.7029
N -0.8669 0.1696 -5.0024
H 0.8978 1.8150 2.4777
H 0.9724 -3.4080 2.6923
H 0.1386 -0.3080 -0.6193
C 0.7088 -1.5833 1.8915
N -0.3161 0.4835 -2.8269
O 2.6254 -2.9607 1.7771
H -0.2248 -3.0543 0.6372
H 3.2349 -0.7375 2.8095
H 2.8606 0.9801 2.8770
N 1.5253 -2.5588 2.6196
C -2.5452 1.4286 -0.5084
C 0.0212 2.3816 -4.4210
C -0.4865 -1.1351 -0.2963
H -2.4591 0.8878 1.5125
C -0.5017 1.5107 0.9266
F -2.9535 2.6700 -0.1327
H 2.0141 -0.1547 3.9344
C -1.8035 0.7714 0.6439
F -3.6705 0.7101 -0.7901
H -0.2041 -1.5251 2.4891
F 1.3054 2.5642 -4.1199
C 0.3417 -2.1263 0.5055
H -1.9621 1.5193 -1.4223
S -0.9623 -2.0040 -1.8573
C 1.3464 -0.1710 1.8686
H -0.3484 0.6762 2.9118
H 0.1118 1.5667 0.0230
C -0.7787 -0.7228 -2.9959
H 1.8228 -0.0173 0.8942
H 3.3772 -2.8794 2.3680
C 2.4303 -0.0193 2.9364

C[C@@H]1CC[C@H](C(F)F)N[C@@H](Sc2nc(C(F)(F)F)no2)C[C@@H]1NO, C12H17F5N4O2S:

Harmonic vibrations (cm^-1): 21, 26, 37, 48, 59, 71, 83, 88, 118, 131, 157, 159, 173, 199, 219, 223, 242, 254, 261, 285, 289, 313, 330, 339, 346, 386, 411, 417, 431, 448, 476, 502, 536, 546, 552, 558, 566, 599, 609, 680, 699, 715, 742, 766, 776, 810, 845, 882, 910, 927, 928, 946, 960, 965, 998, 1008, 1016, 1025, 1044, 1072, 1097, 1114, 1131, 1159, 1167, 1172, 1186, 1197, 1206, 1209, 1231, 1244, 1244, 1263, 1275, 1277, 1314, 1324, 1340, 1354, 1364, 1376, 1383, 1393, 1396, 1409, 1411, 1416, 1426, 1436, 1442, 1474, 1488, 1497, 1498, 1506, 1517, 1527, 1547, 1595, 3024, 3029, 3034, 3041, 3048, 3052, 3076, 3086, 3096, 3100, 3102, 3107, 3112, 3120, 3474, 3545, 3837
Zero-point energy: 824 kJ/mol
Entropy at 298.15 K (vibrations below 60 cm^-1 counted as 60): 667.9 J/(mol K)
Rotational constants (GHz): 0.403, 0.127, 0.111

41
C[C@@H]1CC[C@H](C(F)F)N[C@@H](Sc2nc(C(F)(F)F)no2)C[C@@H]1NO
H 1.0428 1.7840 -2.8941
C -0.9599 -0.3100 1.5667
O 4.0806 -1.1058 0.4168
F 3.2110 -4.8734 -1.4929
C -1.1523 1.2185 1.5742
C -2.3595 1.7045 0.7528
H -3.3216 1.5032 -1.1283
F 3.1116 -3.4202 -3.0764
H -1.1001 2.5002 -1.6730
C -2.4145 1.1179 -0.6583
H 0.6051 1.3579 -0.4763
C 3.6264 -2.6496 -0.9406
H -3.7654 1.9367 2.4073
H -0.6878 -0.6242 2.5747
N 4.6617 -2.0269 -0.4644
H 0.1406 -1.9554 0.7484
H -0.2538 1.7006 1.1936
H -1.8970 -0.8076 1.3109
H -3.8064 0.3386 1.6447
C -3.6829 1.4074 1.4594
C 1.0003 0.7986 -2.4312
H -2.5398 0.0348 -0.6035
C -1.2526 1.4196 -1.5968
H 0.4851 -1.2597 -1.2962
C 0.0831 0.7616 -1.2278
H -4.5170 1.7255 0.8350
O -0.0911 1.3812 3.6451
H -2.0090 1.2348 3.4150
C 3.7533 -3.7474 -1.9560
F 5.0218 -3.9874 -2.2547
S 1.7628 -0.3075 1.3519
N -0.0680 -0.6082 -0.7555
H -1.5356 1.0655 -2.5904
H 0.2446 2.2279 3.9465
N 2.4083 -2.2519 -0.4684
F 0.5933 -0.0948 -3.3718
H -2.2606 2.7909 0.6743
C 0.1066 -0.8748 0.6319
N -1.2852 1.7575 2.9311
F 2.2653 0.4413 -2.0807
C 2.7558 -1.3038 0.3571

C[C@@H]1CC[C@@H](C(N)=O)N[C@H]1C(=O)O, C8H14N2O3:

Harmonic vibrations (cm^-1): 48, 50, 79, 107, 137, 195, 226, 227, 285, 299, 314, 332, 360, 406, 442, 474, 498, 566, 582, 622, 661, 671, 718, 763, 820, 851, 880, 914, 943, 951, 1008, 1018, 1044, 1093, 1106, 1138, 1151, 1160, 1168, 1188, 1206, 1264, 1282, 1294, 1318, 1336, 1350, 1376, 1382, 1391, 1400, 1421, 1434, 1486, 1495, 1502, 1503, 1508, 1599, 1765, 1816, 3006, 3007, 3018, 3034, 3035, 3059, 3075, 3108, 3116, 3119, 3471, 3590, 3737, 3760
Zero-point energy: 603 kJ/mol
Entropy at 298.15 K (vibrations below 60 cm^-1 counted as 60): 469.9 J/(mol K)
Rotational constants (GHz): 1.296, 0.529, 0.406

27
C[C@@H]1CC[C@@H](C(N)=O)N[C@H]1C(=O)O
H -1.0378 0.0137 1.2996
C 0.0616 1.6333 -2.3333
H 2.1640 1.7221 -0.5720
C 1.6483 0.2457 0.9213
H -0.9462 1.9298 -2.6208
H 0.7140 2.4972 -2.4565
H -3.5521 0.0913 -2.2001
C -2.1928 0.2068 -0.9291
H 1.3290 0.9951 1.6512
O 1.8530 -1.6282 3.0455
H 0.3938 0.8601 -3.0281
H 1.9835 0.0934 -1.1986
O -2.8864 0.7942 -0.1401
H 1.0914 -1.7313 0.3315
C 0.8153 -1.6120 2.4105
H -0.2685 1.8946 -0.2259
N -0.6503 -0.6777 0.6624
C -0.7415 -0.1284 -0.6878
H -0.3285 -2.6865 3.7022
C 1.5635 0.8149 -0.4889
C 0.1260 1.1261 -0.8999
C 0.7346 -0.9661 1.0315
H -0.4336 -0.9015 -1.3956
O -2.6317 -0.1950 -2.1347
H -1.1366 -2.1836 2.2342
H 2.6667 -0.0389 1.1778
N -0.3387 -2.1692 2.8434

C[C@@H]1CC[C@H](C(N)=O)N[C@@H]1C(=O)O, C8H14N2O3:

Harmonic vibrations (cm^-1): 53, 60, 89, 110, 136, 189, 219, 231, 257, 299, 323, 335, 379, 406, 462, 491, 556, 570, 581, 628, 649, 669, 734, 746, 827, 836, 872, 893, 930, 947, 996, 1018, 1039, 1055, 1102, 1115, 1136, 1170, 1174, 1197, 1228, 1251, 1303, 1313, 1328, 1347, 1364, 1376, 1383, 1394, 1398, 1421, 1425, 1486, 1488, 1497, 1506, 1517, 1604, 1767, 1816, 2922, 2980, 3025, 3042, 3050, 3070, 3080, 3110, 3112, 3132, 3516, 3588, 3733, 3770
Zero-point energy: 603 kJ/mol
Entropy at 298.15 K (vibrations below 60 cm^-1 counted as 60): 467.9 J/(mol K)
Rotational constants (GHz): 1.328, 0.537, 0.440

27
C[C@@H]1CC[C@H](C(N)=O)N[C@@H]1C(=O)O
H 1.3498 -0.9080 2.0147
H 0.5806 -0.9718 -2.0072
H 2.6627 0.7620 0.6569
H -0.3844 0.6384 2.7927
N -0.8155 -0.3636 -0.5097
H 0.2812 -2.0310 0.2198
C -1.3018 -1.5780 1.5090
H -1.6046 -0.8883 -0.8683
O -0.8017 -2.1240 2.6340
C 0.1434 -0.0652 -1.5672
H -2.0004 1.3044 -1.4555
C 1.9059 0.1128 0.2140
O -2.4807 -1.5216 1.2788
C 0.2804 0.9437 1.9846
H 2.4183 -0.7939 -0.1205
C -0.2094 -1.1094 0.5781
N -1.6689 1.3138 -2.4035
H 2.0081 0.9689 -1.7741
H -2.0957 1.9020 -3.0945
C 0.8685 -0.2690 1.2732
C 1.2703 0.7933 -0.9925
H -0.2894 1.5694 1.3011
H -1.5604 -2.4321 3.1457
H 0.8552 1.7619 -0.7064
C -0.5057 0.6933 -2.7133
O 0.0172 0.7460 -3.8104
H 1.0771 1.5460 2.4206

C[C@@H]1CC[C@@H]([C@H](N)/C=N\OC(=O)O)[C@H](F)NC1, C10H18FN3O3:

Harmonic vibrations (cm^-1): 20, 25, 55, 69, 99, 117, 146, 172, 208, 222, 232, 240, 276, 280, 288, 306, 352, 359, 392, 423, 450, 481, 493, 541, 556, 589, 643, 649, 686, 720, 777, 782, 803, 851, 868, 881, 902, 912, 930, 936, 951, 956, 998, 1003, 1036, 1057, 1071, 1099, 1134, 1145, 1157, 1179, 1193, 1209, 1241, 1261, 1270, 1302, 1322, 1327, 1331, 1344, 1356, 1372, 1378, 1393, 1403, 1413, 1418, 1421, 1429, 1450, 1489, 1495, 1499, 1507, 1510, 1525, 1665, 1702, 1904, 3006, 3009, 3027, 3030, 3035, 3040, 3046, 3062, 3068, 3083, 3102, 3109, 3112, 3167, 3514, 3592, 3597, 3601
Zero-point energy: 777 kJ/mol
Entropy at 298.15 K (vibrations below 60 cm^-1 counted as 60): 547.7 J/(mol K)
Rotational constants (GHz): 0.706, 0.271, 0.258

35
C[C@@H]1CC[C@@H]([C@H](N)/C=N\OC(=O)O)[C@H](F)NC1
C 2.0944 -3.3395 0.7672
F 0.5053 0.9884 -1.9583
H -2.5522 2.3063 1.7542
H 2.9845 -3.6862 0.2417
C 0.5476 0.1345 1.6605
N -2.2366 2.1217 -1.5534
H -0.0598 -1.8802 1.2682
H -2.6816 0.8879 0.9612
C 0.8332 -1.3665 1.6417
H 1.2208 -3.7401 0.2497
C 1.0921 1.0254 -0.6591
H -1.0311 3.5362 -0.9352
H 1.4107 2.0635 -0.5385
O -2.6880 0.8201 -1.2388
N -2.0370 1.4891 1.4571
C -1.3980 2.5453 -0.6931
H 2.1078 -3.7636 1.7707
O -3.7705 1.0990 -3.2277
C 2.0361 -1.8185 0.8186
H 1.1114 -1.5241 -1.1178
N 2.2270 0.2046 -0.5869
H 2.9231 0.5036 -1.2505
C -0.9331 1.8684 0.5816
H 2.8553 -1.6873 -1.1548
H 1.4495 0.6907 1.9273
C 2.0320 -1.2449 -0.5936
C -3.5420 0.3061 -2.1967
C -0.0085 0.6582 0.3325
H 2.9423 -1.4410 1.3015
H 0.9750 -1.7113 2.6685
H -0.2012 0.3294 2.4259
O -3.9974 -0.7783 -2.0308
H -0.6122 -0.1229 -0.1358
H -3.2566 1.9134 -3.0798
H -0.3425 2.6126 1.1229